# Reaction enthalpies from bond strengths (computed, gas phase, 298.15 K, bond dissociation enthalpies in kJ/mol, ±2 kJ/mol)

COCC(N)COC + OO → COCC(N)(O)COC + O; broken C-H in COCC(N)COC 383.4, O-O in OO 209.5; formed C-O in COCC(N)(O)COC 395.6, H-O in O 496.4; ΔH 592.9 - 892.0 = -299.1 kJ/mol

CS(=O)(=O)CC(N)CCN + BrBr → NCCBr + CS(=O)(=O)CC(N)Br; broken C-C in CS(=O)(=O)CC(N)CCN 333.9, Br-Br in BrBr 192.5; formed C-Br in NCCBr 302.4, C-Br in CS(=O)(=O)CC(N)Br 264.8; ΔH 526.4 - 567.2 = -40.8 kJ/mol

CS(=O)(=O)CC(N)CCO + C → CS(C)(=O)=O + CC(N)CCO; broken S-C in CS(=O)(=O)CC(N)CCO 303.9, C-H in C 438.0; formed S-C in CS(C)(=O)=O 302.3, C-H in CC(N)CCO 427.5; ΔH 741.9 - 729.8 = 12.1 kJ/mol

CS(=O)(=O)CC(N)Cc1ccccc1 + [H][H] → CS(=O)(=O)CCN + Cc1ccccc1; broken C-C in CS(=O)(=O)CC(N)Cc1ccccc1 285.2, H-H in [H][H] 435.4; formed C-H in CS(=O)(=O)CCN 369.7, C-H in Cc1ccccc1 374.7; ΔH 720.6 - 744.4 = -23.8 kJ/mol

CSCC(N)CC(=O)O + Br → NC(Br)CC(=O)O + CSC; broken C-C in CSCC(N)CC(=O)O 319.0, Br-H in Br 364.7; formed C-Br in NC(Br)CC(=O)O 282.8, C-H in CSC 391.1; ΔH 683.7 - 673.9 = 9.8 kJ/mol